**Computed electron affinities of radicals (gas phase, 298.15 K, machine-learned potential, ±2 kJ/mol)**

radical,anion,electron affinity (kJ/mol)
COC(=O)[CH]c1nccc2c(F)c(OC)ccc12,COC(=O)[CH-]c1nccc2c(F)c(OC)ccc12,240
O=C([CH]Br)OP(=O)(O)O,O=C([CH-]Br)OP(=O)(O)O,320
[O]P(=O)(O)OC(=O)CBr,O=C(CBr)OP(=O)([O-])O,489